**Reaction energies (computed, isolated molecules, 298.15 K, machine-learned potential, ±0.7 kcal/mol)**

| reaction | type | heat of reaction (kcal/mol) | Gibbs energy of reaction (kcal/mol) |
| --- | --- | --- | --- |
| CC(C)(C)C12CCOC1NCNC2CN + C ⇌ CC1NCNC2OCCC12C(C)(C)C + CN | exchange of groups with methane | 7.9 | 5.6 |
| OB(O)C1CCNC1 + ClCl ⇌ OB(O)C1(Cl)CCNC1 + Cl | chlorination of a saturated carbon | -33.8 | -33.7 |
| C=C(C)CC(=O)OO + [H][H] ⇌ CC(C)CC(=O)OO | hydrogenation of the C=C bond | -29.9 | -21.1 |
| C=C=CCc1ccc(C(F)(F)F)cc1 + Cl ⇌ FC(F)(F)c1ccc(CC=CCCl)cc1 | addition of hydrogen chloride to the C=C bond | -25.0 | -14.0 |